Computed heats of reaction (isolated molecules, 298.15 K, machine-learned potential, ±3 kJ/mol):

{"reaction": "OCCN=CCC(F)(F)F ⇌ O=CCN=CCC(F)(F)F + hydrogen ([H][H])", "reaction_enthalpy_kj_per_mol": 84.7, "delta_g_kj_per_mol": 45.4}
{"reaction": "OCCN=CCC(F)(F)F + chlorine (ClCl) ⇌ OCCN=CC(Cl)C(F)(F)F + hydrogen chloride (Cl)", "reaction_enthalpy_kj_per_mol": -98.9, "delta_g_kj_per_mol": -96.9}
{"reaction": "OCCN=CCC(F)(F)F + methane (C) ⇌ ethanol (CCO) + CN=CCC(F)(F)F", "reaction_enthalpy_kj_per_mol": 21.7, "delta_g_kj_per_mol": 10.2}
{"reaction": "OCCN=CCC(F)(F)F + chlorine (ClCl) ⇌ OCC(Cl)N=CCC(F)(F)F + hydrogen chloride (Cl)", "reaction_enthalpy_kj_per_mol": -134.4, "delta_g_kj_per_mol": -130.8}
{"reaction": "OCCN=CCC(F)(F)F ⇌ C=CN=CCC(F)(F)F + water (O)", "reaction_enthalpy_kj_per_mol": 27.8, "delta_g_kj_per_mol": -19.9}
{"reaction": "OCCN=CCC(F)(F)F + hydrogen ([H][H]) ⇌ OCCNCCC(F)(F)F", "reaction_enthalpy_kj_per_mol": -90.5, "delta_g_kj_per_mol": -52.8}
{"reaction": "OCCN=CCC(F)(F)F + methane (C) ⇌ CC(F)(F)F + CC=NCCO", "reaction_enthalpy_kj_per_mol": -3.7, "delta_g_kj_per_mol": -10.8}
{"reaction": "CN(CC(F)(F)F)C(=O)CCl + water (O) ⇌ CNCC(F)(F)F + O=C(O)CCl", "reaction_enthalpy_kj_per_mol": 25.2, "delta_g_kj_per_mol": 17.5}
{"reaction": "CN(CC(F)(F)F)C(=O)CCl + methane (C) ⇌ CCN(C)C(=O)CCl + fluoroform (FC(F)F)", "reaction_enthalpy_kj_per_mol": 26.8, "delta_g_kj_per_mol": 18.7}
{"reaction": "CN(CC(F)(F)F)C(=O)CCl + methane (C) ⇌ CC(F)(F)F + CN(C)C(=O)CCl", "reaction_enthalpy_kj_per_mol": 0.1, "delta_g_kj_per_mol": -9.5}
{"reaction": "CN(CC(F)(F)F)C(=O)CCl + chlorine (ClCl) ⇌ CN(CC(F)(F)F)C(=O)C(Cl)Cl + hydrogen chloride (Cl)", "reaction_enthalpy_kj_per_mol": -96.4, "delta_g_kj_per_mol": -91.6}
{"reaction": "CN(CC(F)(F)F)C(=O)CCl + water (O) ⇌ CN(CC(F)(F)F)C(=O)CO + hydrogen chloride (Cl)", "reaction_enthalpy_kj_per_mol": 3.4, "delta_g_kj_per_mol": 7.4}
{"reaction": "CN(CC(F)(F)F)C(=O)CCl + chlorine (ClCl) ⇌ CN(C(=O)CCl)C(Cl)C(F)(F)F + hydrogen chloride (Cl)", "reaction_enthalpy_kj_per_mol": -105.8, "delta_g_kj_per_mol": -100.7}
{"reaction": "CC(C)(C)CCCF + methane (C) ⇌ isobutane (CC(C)C) + CCCCF", "reaction_enthalpy_kj_per_mol": 17.8, "delta_g_kj_per_mol": 9.5}
{"reaction": "CC(C)(C)CCCF + methane (C) ⇌ neopentane (CC(C)(C)C) + CCCF", "reaction_enthalpy_kj_per_mol": 5.6, "delta_g_kj_per_mol": 3.1}
{"reaction": "CC(C)(C)CCCF + chlorine (ClCl) ⇌ CC(C)(C)CC(Cl)CF + hydrogen chloride (Cl)", "reaction_enthalpy_kj_per_mol": -121.9, "delta_g_kj_per_mol": -117.5}
{"reaction": "CC(C)(C)CCCF + chlorine (ClCl) ⇌ CC(C)(CCl)CCCF + hydrogen chloride (Cl)", "reaction_enthalpy_kj_per_mol": -122.8, "delta_g_kj_per_mol": -119.7}
{"reaction": "FC=CC=NCc1ccccc1 + hydrogen bromide (Br) ⇌ FC(Br)CC=NCc1ccccc1", "reaction_enthalpy_kj_per_mol": -57.6, "delta_g_kj_per_mol": -12.0}
{"reaction": "FC=CC=NCc1ccccc1 + 1,3-butadiene (C=CC=C) ⇌ FC1CC=CCC1C=NCc1ccccc1", "reaction_enthalpy_kj_per_mol": -167.9, "delta_g_kj_per_mol": -102.9}
{"reaction": "FC=CC=NCc1ccccc1 + hydrogen ([H][H]) ⇌ FC=CCNCc1ccccc1", "reaction_enthalpy_kj_per_mol": -75.0, "delta_g_kj_per_mol": -37.6}
{"reaction": "FC=CC=NCc1ccccc1 + bromine (BrBr) ⇌ FC(Br)C(Br)C=NCc1ccccc1", "reaction_enthalpy_kj_per_mol": -96.0, "delta_g_kj_per_mol": -46.0}
{"reaction": "FC=CC=NCc1ccccc1 + water (O) ⇌ OC(C=NCc1ccccc1)CF", "reaction_enthalpy_kj_per_mol": -38.5, "delta_g_kj_per_mol": 9.6}
{"reaction": "FC=CC=NCc1ccccc1 + hydrogen chloride (Cl) ⇌ FC(Cl)CC=NCc1ccccc1", "reaction_enthalpy_kj_per_mol": -55.4, "delta_g_kj_per_mol": -9.9}
{"reaction": "FC=CC=NCc1ccccc1 + chlorine (ClCl) ⇌ FC=CC=NC(Cl)c1ccccc1 + hydrogen chloride (Cl)", "reaction_enthalpy_kj_per_mol": -125.5, "delta_g_kj_per_mol": -122.6}
{"reaction": "FC=CC=NCc1ccccc1 + chlorine (ClCl) ⇌ FC=CC=NCc1ccc(Cl)cc1 + hydrogen chloride (Cl)", "reaction_enthalpy_kj_per_mol": -123.5, "delta_g_kj_per_mol": -120.8}